Conformers (calculated, gas phase, atoms numbered as in the SMILES, hydrogens last, ±0.4 kJ/mol)

N#C[C@@H]1NCCC[C@H]1C(=O)Cc1sncc1[N+](=O)[O-]:

| conformer | shape | energy above the lowest (kJ/mol) |
| --- | --- | --- |
| 1 | C7-C8-C9-O10 59°; C8-C9-C11-C12 165°; C9-C11-C12-S13 112°; C15-C16-N17-O18 -2°; C2 on C3 equatorial; C9 on C8 equatorial | 0.0 |
| 2 | C7-C8-C9-O10 102°; C8-C9-C11-C12 170°; C9-C11-C12-S13 109°; C15-C16-N17-O18 -3°; C2 on C3 axial; C9 on C8 axial | 0.0 |
| 3 | C7-C8-C9-O10 119°; C8-C9-C11-C12 -153°; C9-C11-C12-S13 -115°; C15-C16-N17-O18 0°; C2 on C3 axial; C9 on C8 axial | 1.0 |

N#C[C@@H]1NCO[C@@H]2OCO[C@@H]21:

| conformer | shape | energy above the lowest (kJ/mol) |
| --- | --- | --- |
| 1 | C2 on C3 equatorial; O8 on C7 equatorial; O10 on C11 axial | 0.0 |
| 2 | C2 on C3 axial; O8 on C7 axial; O10 on C11 equatorial | 6.2 |
| 3 | differs in other angles | 16.8 |
| 4 | differs in other angles | 19.1 |
| 5 | C2 on C3 equatorial; O8 on C7 equatorial; O10 on C11 axial | 19.9 |

N#C[C@@H]1NCO[C@@H]2OCO[C@H]21:

| conformer | shape | energy above the lowest (kJ/mol) |
| --- | --- | --- |
| 1 | C2 on C3 equatorial; O8 on C7 equatorial; O10 on C11 equatorial | 0.0 |
| 2 | differs in other angles | 11.6 |

N#C[C@@H]1NCO[C@H]2OCO[C@@H]21:

| conformer | shape | energy above the lowest (kJ/mol) |
| --- | --- | --- |
| 1 | C2 on C3 axial; O8 on C7 equatorial; O10 on C11 equatorial | 0.0 |
| 2 | C2 on C3 axial; O8 on C7 equatorial; O10 on C11 equatorial | 9.5 |
| 3 | differs in other angles | 20.9 |

N#C[C@@H]1NCO[C@H]2OCO[C@H]21:

| conformer | shape | energy above the lowest (kJ/mol) |
| --- | --- | --- |
| 1 | C2 on C3 axial; O8 on C7 equatorial; O10 on C11 axial | 0.0 |
| 2 | C2 on C3 axial; O8 on C7 equatorial; O10 on C11 axial | 14.5 |
| 3 | C2 on C3 equatorial; O8 on C7 axial; O10 on C11 equatorial | 20.3 |
| 4 | differs in other angles | 25.7 |

N#C[C@@H]1NN[C@@H]2N[C@H](C#CNO)CC[C@H]21:

| conformer | shape | energy above the lowest (kJ/mol) |
| --- | --- | --- |
| 1 | C10-N11-O12-H23 118°; N5 on C6 equatorial; C9 on C8 equatorial; C3 on C15 equatorial | 0.0 |
| 2 | C10-N11-O12-H23 -117°; N5 on C6 equatorial; C9 on C8 equatorial; C3 on C15 equatorial | 0.5 |
| 3 | C10-N11-O12-H23 -118°; N5 on C6 equatorial; C9 on C8 equatorial; C3 on C15 equatorial | 6.5 |
| 4 | C10-N11-O12-H23 117°; N5 on C6 equatorial; C9 on C8 equatorial; C3 on C15 equatorial | 8.9 |
| 5 | C10-N11-O12-H23 114°; N5 on C6 equatorial; C9 on C8 equatorial; C3 on C15 equatorial | 10.0 |